Calculated positions (Å), molecules relaxed and distorted. Atoms in the order of the SMILES, hydrogens last

**CC#CCC1CC1**

2.786 eV higher:
atom x y z
C1 0.874 -0.302 2.940
C2 0.643 0.375 1.645
C3 0.429 0.892 0.703
C4 -0.061 1.257 -0.666
C5 -0.456 0.381 -1.633
C6 -1.342 -0.866 -1.271
C7 0.067 -0.975 -1.819
H8 2.032 -0.112 3.245
H9 0.847 -1.388 2.986
H10 0.521 0.169 3.898
H11 -0.762 2.081 -0.546
H12 0.721 2.021 -0.912
H13 -0.754 0.785 -2.717
H14 -1.533 -1.005 -0.221
H15 -2.106 -1.057 -1.993
H16 0.741 -1.119 -1.046
H17 0.310 -1.433 -2.692

Relaxed:
atom x y z
C1 0.988 -0.267 2.979
C2 0.618 0.328 1.698
C3 0.319 0.828 0.642
C4 -0.043 1.416 -0.648
C5 -0.520 0.404 -1.671
C6 -1.334 -0.785 -1.258
C7 0.083 -0.968 -1.735
H8 2.046 -0.117 3.183
H9 0.793 -1.338 2.977
H10 0.419 0.179 3.793
H11 -0.824 2.162 -0.489
H12 0.823 1.948 -1.046
H13 -0.783 0.849 -2.621
H14 -1.511 -0.916 -0.200
H15 -2.138 -1.101 -1.906
H16 0.820 -1.215 -0.987
H17 0.242 -1.407 -2.708

**OCC/C=C(/O)CO**

0.637 eV higher:
atom x y z
O1 1.262 -1.129 0.689
C2 0.051 -1.540 1.239
C3 -0.888 -0.356 1.210
C4 -1.267 0.014 -0.206
C5 -0.632 0.819 -1.004
O6 -1.077 0.980 -2.273
C7 0.602 1.557 -0.607
O8 1.646 1.079 -1.394
H9 1.901 -1.882 0.667
H10 -0.414 -2.425 0.763
H11 0.301 -1.842 2.307
H12 -0.300 0.449 1.757
H13 -1.793 -0.632 1.754
H14 -2.211 -0.546 -0.687
H15 -0.327 1.250 -2.796
H16 0.585 2.603 -0.882
H17 0.825 1.587 0.517
H18 1.831 0.133 -1.139

Relaxed:
atom x y z
O1 1.273 -1.179 0.619
C2 0.045 -1.555 1.248
C3 -0.899 -0.364 1.218
C4 -1.310 0.000 -0.177
C5 -0.636 0.829 -0.977
O6 -1.068 1.030 -2.262
C7 0.626 1.552 -0.631
O8 1.708 1.012 -1.384
H9 1.886 -1.910 0.708
H10 -0.402 -2.402 0.722
H11 0.238 -1.847 2.284
H12 -0.415 0.466 1.731
H13 -1.778 -0.627 1.807
H14 -2.169 -0.506 -0.600
H15 -0.302 1.287 -2.784
H16 0.546 2.599 -0.921
H17 0.832 1.499 0.436
H18 1.822 0.120 -1.036